## Computed bond lengths and angles of CCOc1cc(C(F)F)cc2c1CCCCC2 (isolated molecules, atoms numbered as in the SMILES, hydrogens last)

bond,length (Å)
C1-C2,1.508
C2-O3,1.421
O3-C4,1.362
C4:C5,1.391
C5:C6,1.391
C6-C7,1.499
C7-F8,1.361
C7-F9,1.359
C6:C10,1.385
C10:C11,1.396
C11:C12,1.396
C12-C13,1.505
C13-C14,1.534
C14-C15,1.524
C15-C16,1.525
C16-C17,1.533
C12:C4,1.406
C17-C11,1.505
C1-H18,1.089
C1-H19,1.088
C1-H20,1.088
C2-H21,1.093
C2-H22,1.093
C5-H23,1.078
C7-H24,1.090
C10-H25,1.081
C13-H26,1.086
C13-H27,1.094
C14-H28,1.092
C14-H29,1.093
C15-H30,1.092
C15-H31,1.095
C16-H32,1.092
C16-H33,1.093
C17-H34,1.090
C17-H35,1.094

angle,value (degrees)
C1-C2-O3,107.1
C2-O3-C4,117.8
O3-C4-C5,122.8
O3-C4-C12,116.1
C5-C4-C12,121.1
C4-C5-C6,119.2
C5-C6-C7,119.2
C5-C6-C10,120.5
C7-C6-C10,120.2
C6-C7-F8,110.8
C6-C7-F9,110.9
F8-C7-F9,107.2
C6-C10-C11,120.3
C10-C11-C12,120.2